Isomers (calculated, isolated molecules, 298.15 K, from a machine-learned potential, ±0.9 kJ/mol)

C3H7BO4S:

isomer: relative enthalpy (kJ/mol)
CS(=O)(=O)/C=C\B(O)O: 0
CS(=O)(=O)/C=C/B(O)O: 7

C11H18N2O2:

OCC[C@@H]1CC[C@H](CO)Cc2[nH]cnc21: 0
OCC[C@@H]1CC[C@@H](CO)Cc2[nH]cnc21: 6